Deprotonation enthalpies (calculated, isolated molecules, 298.15 K, ±0.02 eV)

N#COc1c[nH]nn1

ion formed	atom	deprotonation enthalpy (eV)
N#COc1c[n-]nn1	N	14.083

N#COc1cn[nH]c1

ion formed	atom	deprotonation enthalpy (eV)
N#COc1cn[n-]c1	N	14.670

N#COc1cn[nH]n1

ion formed	atom	deprotonation enthalpy (eV)
N#COc1cn[n-]n1	N	14.224

N#COc1nnc(Cl)n1CC1CC2(C#N)CCCC2N1

ion formed	atom	deprotonation enthalpy (eV)
N#COc1nnc(Cl)n1CC1CC2(C#N)CCCC2[N-]1	N	15.421